## Calculated bonds broken and formed (gas phase, 298.15 K, bond dissociation enthalpies in kJ/mol, ±2 kJ/mol)

COC(=O)CC(=S)S + Cl (hydrogen chloride) -> S=C(S)CCl + COC=O (methyl formate)
Broken: C-C in COC(=O)CC(=S)S 323.4, Cl-H in Cl (hydrogen chloride) 431.1
Formed: C-Cl in S=C(S)CCl 282.6, C-H in COC=O (methyl formate) 415.9
ΔH = 754.5 - 698.5 = 56.0 kJ/mol

COC(=O)CC=S + BrBr (bromine) -> COC(=O)CC(=S)Br + Br (hydrogen bromide)
Broken: C-H in COC(=O)CC=S 390.5, Br-Br in BrBr (bromine) 192.5
Formed: C-Br in COC(=O)CC(=S)Br 271.7, H-Br in Br (hydrogen bromide) 364.7
ΔH = 583.0 - 636.4 = -53.4 kJ/mol